## Conformers (computed, gas phase, atoms numbered as in the SMILES, hydrogens last, machine-learned potential, ±0.4 kJ/mol)

### CC#C[C@H]1C[C@@H]1/C=C\CC(C)=O

conformer,shape,ΔE (kJ/mol)
1,C5-C6-C7-C8 151°; C7-C8-C9-C10 -77°; C8-C9-C10-C11 -67°,0.0
2,C5-C6-C7-C8 -132°; C7-C8-C9-C10 98°; C8-C9-C10-C11 -166°,1.3
3,C5-C6-C7-C8 -132°; C7-C8-C9-C10 -107°; C8-C9-C10-C11 78°,3.1
4,C5-C6-C7-C8 59°; C7-C8-C9-C10 106°; C8-C9-C10-C11 -79°,6.2
5,C5-C6-C7-C8 53°; C7-C8-C9-C10 -110°; C8-C9-C10-C11 -170°,6.3

### CC#C[C@H]1C[C@@H]1/C=C\NC(C)=O

conformer,shape,ΔE (kJ/mol)
1,C5-C6-C7-C8 -133°; C7-C8-N9-C10 179°; C8-N9-C10-C11 179°,0.0
2,C5-C6-C7-C8 56°; C7-C8-N9-C10 -179°; C8-N9-C10-C11 179°,5.3
3,C5-C6-C7-C8 -136°; C7-C8-N9-C10 -179°; C8-N9-C10-C11 0°,8.7
4,C5-C6-C7-C8 -136°; C7-C8-N9-C10 -179°; C8-N9-C10-C11 0°,8.8
5,C5-C6-C7-C8 56°; C7-C8-N9-C10 -178°; C8-N9-C10-C11 0°,11.1

### CC#C[C@H]1C[C@@H]1/C=C\Oc1ccccc1

conformer,shape,ΔE (kJ/mol)
1,C5-C6-C7-C8 150°; C7-C8-O9-C10 -151°; C8-O9-C10-C11 -156°,0.0
2,C5-C6-C7-C8 -33°; C7-C8-O9-C10 148°; C8-O9-C10-C11 157°,4.4
3,C5-C6-C7-C8 -119°; C7-C8-O9-C10 149°; C8-O9-C10-C11 156°,6.3
4,C5-C6-C7-C8 -119°; C7-C8-O9-C10 150°; C8-O9-C10-C11 156°,6.3